Calculated tautomers (isolated molecules, 298.15 K, ±0.02 eV)

{"tautomer_a": "CC(=O)Oc1ncc(F)cn1", "tautomer_b": "C=C(O)Oc1ncc(F)cn1", "delta_h_a_to_b_ev": 0.964, "delta_g_a_to_b_ev": 1.014}
{"tautomer_a": "CC(=O)Oc1ncc(N(C)C)cn1", "tautomer_b": "C=C(O)Oc1ncc(N(C)C)cn1", "delta_h_a_to_b_ev": 1.006, "delta_g_a_to_b_ev": 1.048}
{"tautomer_a": "CC(=O)Oc1ncc(S(C)(=O)=O)cn1", "tautomer_b": "C=C(O)Oc1ncc(S(C)(=O)=O)cn1", "delta_h_a_to_b_ev": 0.918, "delta_g_a_to_b_ev": 0.969}
{"tautomer_a": "CC(=O)Oc1ncc(S)cn1", "tautomer_b": "C=C(O)OC1=NCC(=S)C=N1", "delta_h_a_to_b_ev": 2.013, "delta_g_a_to_b_ev": 2.098}
{"tautomer_a": "CC(=O)Oc1ncc(S)cn1", "tautomer_b": "CC(=O)OC1=NCC(=S)C=N1", "delta_h_a_to_b_ev": 1.126, "delta_g_a_to_b_ev": 1.161}
{"tautomer_a": "CC(=O)Oc1ncc(S)cn1", "tautomer_b": "C=C(O)Oc1ncc(S)cn1", "delta_h_a_to_b_ev": 0.921, "delta_g_a_to_b_ev": 0.989}
{"tautomer_a": "CC(=O)c1cnc(C#N)nc1", "tautomer_b": "C=C(O)c1cnc(C#N)nc1", "delta_h_a_to_b_ev": 0.435, "delta_g_a_to_b_ev": 0.454}
{"tautomer_a": "CC(=O)c1cnc(C(C)=O)nc1", "tautomer_b": "C=C(O)c1ncc(C(C)=O)cn1", "delta_h_a_to_b_ev": 0.134, "delta_g_a_to_b_ev": 0.175}
{"tautomer_a": "CC(=O)c1cnc(C(C)=O)nc1", "tautomer_b": "C=C(O)c1cnc(C(C)=O)nc1", "delta_h_a_to_b_ev": 0.459, "delta_g_a_to_b_ev": 0.477}
{"tautomer_a": "CC(=O)c1cnc(C(C)=O)nc1", "tautomer_b": "C=C(O)c1cnc(C(=C)O)nc1", "delta_h_a_to_b_ev": 0.609, "delta_g_a_to_b_ev": 0.669}